**Computed conformers (gas phase, atoms numbered as in the SMILES, hydrogens last, machine-learned potential, ±0.4 kJ/mol)**

**C=CCC(O)(CC=C)OC**

conformer	shape	energy above the lowest (kJ/mol)
1	C1-C2-C3-C4 126°; C2-C3-C4-O5 -174°; C3-C4-O5-H16 -167°; C3-C4-C6-C7 175°; C4-C6-C7-C8 -106°	0.00
2	C1-C2-C3-C4 -123°; C2-C3-C4-O5 -63°; C3-C4-O5-H16 176°; C3-C4-C6-C7 62°; C4-C6-C7-C8 -122°	2.27
3	C1-C2-C3-C4 106°; C2-C3-C4-O5 -60°; C3-C4-O5-H16 43°; C3-C4-C6-C7 51°; C4-C6-C7-C8 108°	3.74
4	C1-C2-C3-C4 17°; C2-C3-C4-O5 -177°; C3-C4-O5-H16 180°; C3-C4-C6-C7 56°; C4-C6-C7-C8 -123°	8.18
5	C1-C2-C3-C4 -127°; C2-C3-C4-O5 166°; C3-C4-O5-H16 174°; C3-C4-C6-C7 67°; C4-C6-C7-C8 -130°	10.31

**CSc1cc(NC(C)=O)c(C=O)o1**

conformer	shape	energy above the lowest (kJ/mol)
1	C1-S2-C3-C4 1°; C4-C5-N6-C7 0°; C5-N6-C7-C8 -179°; C5-C10-C11-O12 0°; hydrogen bond N6-H···O12 2.09 Å	0.00
2	C1-S2-C3-C4 -179°; C4-C5-N6-C7 0°; C5-N6-C7-C8 178°; C5-C10-C11-O12 0°; hydrogen bond N6-H···O12 2.09 Å	3.84
3	C1-S2-C3-C4 -2°; C4-C5-N6-C7 -10°; C5-N6-C7-C8 1°; C5-C10-C11-O12 1°; hydrogen bond N6-H···O12 2.10 Å	24.05
4	C1-S2-C3-C4 180°; C4-C5-N6-C7 0°; C5-N6-C7-C8 0°; C5-C10-C11-O12 0°; hydrogen bond N6-H···O12 2.10 Å	24.57
5	C1-S2-C3-C4 2°; C4-C5-N6-C7 -1°; C5-N6-C7-C8 -178°; C5-C10-C11-O12 180°	31.16